Calculated positions (Å), a relaxed molecule. Atoms in no particular order

| atom | x (Å) | y (Å) | z (Å) |
| --- | --- | --- | --- |
| O1 | 2.743 | 1.273 | 1.840 |
| H2 | -1.425 | -1.593 | -3.843 |
| C3 | 0.513 | -1.080 | 2.290 |
| N4 | 0.802 | 2.194 | 1.018 |
| H5 | -1.253 | -0.902 | -0.589 |
| H6 | -2.674 | -1.197 | 3.440 |
| H7 | -0.779 | -0.479 | -5.049 |
| H8 | -3.123 | -1.039 | 1.010 |
| H9 | 1.411 | 2.219 | -1.670 |
| C10 | -1.292 | -0.542 | -4.092 |
| C11 | 0.018 | 2.167 | -0.123 |
| C12 | 1.852 | 0.601 | -0.336 |
| C13 | 0.080 | 0.717 | -2.186 |
| H14 | 1.198 | -1.334 | -0.989 |
| C15 | -1.853 | -1.139 | 2.738 |
| H16 | 0.531 | 2.692 | 1.851 |
| H17 | 2.299 | -1.356 | 0.387 |
| C18 | -0.540 | -1.156 | 3.194 |
| C19 | 0.847 | 1.422 | -1.174 |
| C20 | 0.272 | -0.983 | 0.918 |
| C21 | 1.917 | 1.375 | 0.970 |
| C22 | 1.431 | -0.853 | -0.039 |
| H23 | 1.534 | -1.087 | 2.649 |
| H24 | 2.836 | 0.591 | -0.799 |
| C25 | -2.106 | -1.051 | 1.374 |
| H26 | -2.275 | -0.089 | -4.201 |
| O27 | -1.054 | 2.693 | -0.252 |
| H28 | -0.333 | -1.233 | 4.252 |
| C29 | -0.530 | 0.144 | -3.053 |
| C30 | -1.050 | -0.975 | 0.470 |

Bonds of each atom but hydrogen, with their lengths:
O1: C21 1.204
C3: C18 1.390, C20 1.396, H23 1.082
N4: C11 1.385, H16 1.008, C21 1.384
C10: H2 1.088, H7 1.088, H26 1.088, C29 1.460
C11: N4 1.385, C19 1.532, O27 1.201
C12: C19 1.545, C21 1.520, C22 1.543, H24 1.088
C13: C19 1.452, C29 1.205
C15: H6 1.082, C18 1.390, C25 1.390
C18: C3 1.390, C15 1.390, H28 1.081
C19: H9 1.095, C11 1.532, C12 1.545, C13 1.452
C20: C3 1.396, C22 1.509, C30 1.396
C21: O1 1.204, N4 1.384, C12 1.520
C22: C12 1.543, H14 1.090, H17 1.090, C20 1.509
C25: H8 1.080, C15 1.390, C30 1.392
O27: C11 1.201
C29: C10 1.460, C13 1.205
C30: H5 1.081, C20 1.396, C25 1.392

Double bonds: O1=C21, C11=O27
Triple bond: C13#C29
Aromatic bonds: C3:C18, C3:C20, C15:C18, C15:C25, C20:C30, C25:C30

SMILES: CC#C[C@H]1C(=O)NC(=O)[C@H]1Cc1ccccc1

Atoms in the order of the SMILES: C10, C29, C13, C19, C11, O27, N4, C21, O1, C12, C22, C20, C3, C18, C15, C25, C30